# Computed bond dissociation enthalpies (gas phase, 298.15 K, ±3 kJ/mol)

## NCCC(=O)CC(O)Cc1ccccc1

| bond | radicals formed | bond dissociation enthalpy (kJ/mol) |
| --- | --- | --- |
| C-N | [NH2] + [CH2]CC(=O)CC(O)Cc1ccccc1 | 363.0 |
| C-C | [CH2]N + [CH2]C(=O)CC(O)Cc1ccccc1 | 324.2 |
| C-C | [CH2]CN + O=[C]CC(O)Cc1ccccc1 | 361.1 |
| C-C | NCC[C]=O + [CH2]C(O)Cc1ccccc1 | 362.0 |
| C-C | [CH2]C(=O)CCN + O[CH]Cc1ccccc1 | 347.0 |
| C-O | NCCC(=O)C[CH]Cc1ccccc1 + [OH] | 404.5 |
| C-C | NCCC(=O)C[CH]O + [CH2]c1ccccc1 | 312.2 |
| C-C | [CH2]C(O)CC(=O)CCN + [c]1ccccc1 | 434.5 |
| N-H | [NH]CCC(=O)CC(O)Cc1ccccc1 + [H] | 421.0 |
| C-H | N[CH]CC(=O)CC(O)Cc1ccccc1 + [H] | 388.3 |
| C-H | NC[CH]C(=O)CC(O)Cc1ccccc1 + [H] | 393.8 |
| C-H | NCCC(=O)[CH]C(O)Cc1ccccc1 + [H] | 390.5 |
| C-H | NCCC(=O)C[C](O)Cc1ccccc1 + [H] | 389.7 |
| O-H | NCCC(=O)CC([O])Cc1ccccc1 + [H] | 452.7 |
| C-H | NCCC(=O)CC(O)[CH]c1ccccc1 + [H] | 380.8 |
| C-H | NCCC(=O)CC(O)Cc1[c]cccc1 + [H] | 470.1 |
| C-H | NCCC(=O)CC(O)Cc1c[c]ccc1 + [H] | 470.2 |
| C-H | NCCC(=O)CC(O)Cc1cc[c]cc1 + [H] | 471.6 |

## Nc1ccc(C(O)CC(=O)Cc2ccco2)cc1

| bond | radicals formed | bond dissociation enthalpy (kJ/mol) |
| --- | --- | --- |
| C-N | [NH2] + O=C(Cc1ccco1)CC(O)c1cc[c]cc1 | 438.7 |
| C-C | Nc1cc[c]cc1 + O=C(C[CH]O)Cc1ccco1 | 418.5 |
| C-O | Nc1ccc([CH]CC(=O)Cc2ccco2)cc1 + [OH] | 354.4 |
| C-C | Nc1ccc([CH]O)cc1 + [CH2]C(=O)Cc1ccco1 | 301.2 |
| C-C | [CH2]C(O)c1ccc(N)cc1 + O=[C]Cc1ccco1 | 370.9 |
| C-C | Nc1ccc(C(O)C[C]=O)cc1 + [CH2]c1ccco1 | 290.4 |
| C-C | [CH2]C(=O)CC(O)c1ccc(N)cc1 + [c]1ccco1 | 444.0 |
| N-H | [NH]c1ccc(C(O)CC(=O)Cc2ccco2)cc1 + [H] | 379.6 |
| C-H | Nc1[c]cc(C(O)CC(=O)Cc2ccco2)cc1 + [H] | 473.4 |
| C-H | Nc1c[c]c(C(O)CC(=O)Cc2ccco2)cc1 + [H] | 471.0 |
| C-H | Nc1ccc([C](O)CC(=O)Cc2ccco2)cc1 + [H] | 345.7 |
| O-H | Nc1ccc(C([O])CC(=O)Cc2ccco2)cc1 + [H] | 446.3 |
| C-H | Nc1ccc(C(O)[CH]C(=O)Cc2ccco2)cc1 + [H] | 392.7 |
| C-H | Nc1ccc(C(O)CC(=O)[CH]c2ccco2)cc1 + [H] | 329.2 |
| C-H | Nc1ccc(C(O)CC(=O)Cc2[c]cco2)cc1 + [H] | 501.4 |
| C-H | Nc1ccc(C(O)CC(=O)Cc2c[c]co2)cc1 + [H] | 499.9 |
| C-H | Nc1ccc(C(O)CC(=O)Cc2cc[c]o2)cc1 + [H] | 500.4 |

## Nc1ccc(CC(=O)CC(O)Br)cc1

| bond | radicals formed | bond dissociation enthalpy (kJ/mol) |
| --- | --- | --- |
| C-N | [NH2] + O=C(Cc1cc[c]cc1)CC(O)Br | 438.5 |
| C-C | Nc1cc[c]cc1 + [CH2]C(=O)CC(O)Br | 412.6 |
| C-C | [CH2]c1ccc(N)cc1 + O=[C]CC(O)Br | 312.7 |
| C-C | Nc1ccc(C[C]=O)cc1 + [CH2]C(O)Br | 356.4 |
| C-C | [CH2]C(=O)Cc1ccc(N)cc1 + O[CH]Br | 358.6 |
| C-O | Nc1ccc(CC(=O)C[CH]Br)cc1 + [OH] | 415.6 |
| C-Br | Nc1ccc(CC(=O)C[CH]O)cc1 + [Br] | 290.7 |
| N-H | [NH]c1ccc(CC(=O)CC(O)Br)cc1 + [H] | 382.6 |
| C-H | Nc1[c]cc(CC(=O)CC(O)Br)cc1 + [H] | 474.3 |
| C-H | Nc1c[c]c(CC(=O)CC(O)Br)cc1 + [H] | 471.6 |
| C-H | Nc1ccc([CH]C(=O)CC(O)Br)cc1 + [H] | 351.3 |
| C-H | Nc1ccc(CC(=O)[CH]C(O)Br)cc1 + [H] | 398.9 |
| C-H | Nc1ccc(CC(=O)C[C](O)Br)cc1 + [H] | 405.1 |
| O-H | Nc1ccc(CC(=O)CC([O])Br)cc1 + [H] | 451.3 |